Isomers, computed (gas phase, 298.15 K, ±0.3 kcal/mol):

C7H12

isomer                 relative enthalpy (kcal/mol)
C1C[C@@H]2CC[C@H]2C1   20.6
C1C[C@@H]2CC[C@@H]2C1  0.0

C15H22BNO5S2

isomer                                            relative enthalpy (kcal/mol)
CS[C@@]1(COB(O)O)C[C@H](N)CSCc2cc(CC(=O)O)ccc21   0.0
CS[C@@]1(COB(O)O)C[C@@H](N)CSCc2cc(CC(=O)O)ccc21  5.0

C11H8F4O2

isomer                             relative enthalpy (kcal/mol)
O=C(/C=C(/O)c1ccc(F)cc1)CC(F)(F)F  13.3
O=C(/C=C(\O)c1ccc(F)cc1)CC(F)(F)F  0.0

C18H21N3O3

isomer                                               relative enthalpy (kcal/mol)
COc1nc2c3c(c(C#N)cc2[nH]1)CC[C@@]3(O)CC[C@H]1CCOC1   0.0
COc1nc2c3c(c(C#N)cc2[nH]1)CC[C@@]3(O)CC[C@@H]1CCOC1  0.6